# Geometry, calculated (gas phase, Å, at the energy minimum)

## NS(=O)(=O)[C@@H]1CC[C@@H]2CC[C@H]3NCO[C@H]3NC[C@H]21, C11H21N3O3S

Rotational constants (GHz): 0.766, 0.233, 0.218

39
NS(=O)(=O)[C@@H]1CC[C@@H]2CC[C@H]3NCO[C@H]3NC[C@H]21
C -1.25 -1.86 -0.54
H -1.81 -0.89 2.72
H -0.02 3.47 1.23
H 0.12 -0.46 -2.37
H -2.26 -0.81 -1.89
H 3.89 -0.35 -2.25
H 3.53 -1.10 -0.80
H -1.01 1.31 2.55
H -3.60 -2.44 0.90
N 3.26 -0.39 -1.46
C 1.50 1.59 -1.13
C -1.01 -1.80 1.00
O -2.34 -2.76 -0.71
N -1.62 -0.60 -1.15
C -0.61 0.62 1.81
C -1.57 -0.56 1.70
H -1.27 1.75 0.12
H -0.38 -2.30 -1.04
C 0.43 0.63 -0.55
H 0.93 -0.23 -0.10
O 4.06 1.98 -1.36
O 3.23 0.83 0.69
H -3.19 -4.14 0.54
H -2.49 -0.24 1.22
H 0.06 -1.89 1.22
N -1.69 -3.01 1.49
C 1.20 2.97 -0.51
S 3.15 1.08 -0.72
H 1.50 1.61 -2.22
H -0.86 1.01 -2.21
H -1.08 -3.81 1.34
H 1.33 2.37 1.55
C -2.81 -3.13 0.59
H 2.09 3.59 -0.45
C -0.32 1.42 0.54
H 0.35 0.27 2.22
H 0.49 3.47 -1.16
C 0.56 2.64 0.83
C -0.48 0.14 -1.67

## CCO[C@@H]1C[C@@]2(OC)[C@@H](S)CO[C@@H]12, C9H16O3S

Rotational constants (GHz): 1.200, 0.421, 0.382

29
CCO[C@@H]1C[C@@]2(OC)[C@@H](S)CO[C@@H]12
H 0.18 -1.39 -3.22
H -1.08 1.87 -0.33
H -2.21 0.28 -3.85
H 0.49 -1.53 0.74
C -3.38 -0.62 0.39
O -2.06 -1.15 0.44
C -1.14 -0.40 -0.31
H -1.11 1.09 1.27
H 4.37 0.41 2.75
C -0.78 1.00 0.24
H -3.39 0.43 0.70
H -3.80 -0.69 -0.62
C 3.31 0.68 2.75
H 3.21 1.72 3.05
H 2.80 -0.58 1.08
S -2.17 0.81 -2.62
H -1.88 -1.48 -1.97
H 1.27 1.07 -0.62
O 0.81 -1.42 -1.29
H 0.58 0.21 -2.56
H 3.24 1.07 0.63
C 2.72 0.47 1.38
C 0.12 -0.76 -2.34
H 2.80 0.06 3.49
H -3.97 -1.21 1.08
C -1.31 -0.57 -1.83
O 1.35 0.85 1.43
C 0.32 -0.85 -0.09
C 0.71 0.62 0.21

## CCO[C@@H]1C[C@@]2(OC)[C@H](S)CO[C@H]12, C9H16O3S

Rotational constants (GHz): 1.308, 0.468, 0.432

29
CCO[C@@H]1C[C@@]2(OC)[C@H](S)CO[C@H]12
H -1.00 3.18 -2.63
H 1.08 -1.08 -1.88
H -1.50 -2.90 1.41
C 0.59 -1.87 1.61
O 0.27 0.55 1.98
H -1.01 -0.87 2.75
C 1.31 0.74 -0.59
C 0.06 -0.76 2.59
H 1.63 -2.13 1.85
C -0.21 2.50 -0.75
C 1.45 -0.78 -0.91
H 0.61 3.23 -0.72
H -2.37 -1.67 -1.04
C 1.07 0.23 0.87
C -1.35 3.00 -1.61
O -0.84 -0.89 0.01
H -0.87 -2.60 -1.19
H 2.47 -1.15 -0.77
S -0.32 -3.42 1.74
O 0.26 1.28 -1.31
H 0.59 -0.80 3.54
C -1.29 -1.60 -1.14
C 0.54 -1.06 0.32
H -1.05 -1.05 -2.05
H -0.55 2.32 0.27
H 2.21 1.36 -0.69
H 2.09 0.04 1.21
H -2.15 2.27 -1.64
H -1.74 3.93 -1.21

## CCO[C@@H]1C[C@]2(OC)[C@@H](S)CO[C@@H]12, C9H16O3S

Rotational constants (GHz): 1.517, 0.383, 0.347

29
CCO[C@@H]1C[C@]2(OC)[C@@H](S)CO[C@@H]12
H 3.47 1.80 0.43
H -0.80 -1.05 -0.88
H -4.41 0.83 1.86
C -2.54 -0.21 1.71
O -2.12 0.56 0.59
H -4.40 -0.78 2.60
S 3.13 -0.57 -2.53
C -4.05 -0.19 1.76
H -4.46 -0.61 0.84
H 3.83 -0.38 -1.41
H -2.16 -1.23 1.61
H -0.91 1.09 -1.66
H 2.71 1.96 -1.16
H 1.41 -3.00 -1.17
H -2.11 0.22 2.62
H 1.92 2.64 0.28
H 2.60 -2.09 -0.21
C -0.20 1.24 -0.84
O 1.91 0.56 0.15
H 0.08 2.29 -0.78
C 1.55 -0.87 -1.72
H 0.87 -1.11 -2.53
C -0.07 -0.71 -0.13
H -0.24 0.93 1.35
C -0.74 0.56 0.45
O 0.64 -1.81 0.37
C 0.93 0.18 -0.81
C 2.52 1.81 -0.10
C 1.62 -2.05 -0.68

## C=CC[C@@H]1CC[C@@H](OC(C)=O)C1=O, C10H14O3

Rotational constants (GHz): 2.001, 0.414, 0.392

27
C=CC[C@@H]1CC[C@@H](OC(C)=O)C1=O
C 0.90 -0.38 0.32
C -0.76 -2.27 -0.03
O 1.67 -0.96 1.04
H 1.90 0.49 -1.33
H -0.56 1.99 -0.39
H -0.35 -2.70 0.89
C -2.72 -3.28 -1.20
H -0.19 -2.68 -0.86
H -0.54 -0.54 -2.11
C 1.57 2.19 1.36
O 0.54 1.78 1.83
H -1.94 0.20 -1.35
O 2.04 1.82 0.16
C -2.20 -2.62 -0.17
H -3.78 -3.50 -1.26
C -0.08 1.33 -1.10
H -1.11 -0.34 0.87
H -2.10 -3.62 -2.02
C 2.50 3.17 2.02
C 1.25 0.85 -0.53
H 3.48 2.71 2.14
C -0.88 0.03 -1.24
C -0.54 -0.76 0.04
H 2.62 4.04 1.38
H 0.05 1.85 -2.05
H 2.10 3.46 2.98
H -2.86 -2.29 0.63

## C(=C/[C@@H]1CC[C@H]2CCCC[C@@H]2C1)/c1cccnc1, C17H23N

Rotational constants (GHz): 0.671, 0.264, 0.221

41
C(=C/[C@@H]1CC[C@H]2CCCC[C@@H]2C1)/c1cccnc1
H 0.12 -0.50 3.07
C 1.75 0.30 -1.06
H 0.05 -2.46 -0.93
C -0.91 -0.18 3.00
H 1.62 -1.18 1.32
C -0.33 1.53 -1.77
H 0.21 -0.47 -2.33
N -1.18 1.06 3.43
C 0.08 -1.89 0.01
H 3.39 -0.93 -0.40
H -0.31 2.15 -0.87
C 0.27 0.16 -1.43
H -1.56 -0.61 -0.58
C -0.67 -2.74 1.00
C -2.45 1.47 3.37
H -1.38 1.41 -2.06
H -4.49 1.05 2.87
H -3.97 -1.25 2.05
H -2.64 2.47 3.72
C 2.34 -1.06 -0.71
H 0.02 3.20 -3.09
H -0.47 0.13 0.57
H 0.36 1.64 -3.81
H 1.98 -2.74 0.60
H 2.48 2.82 -3.33
C -3.19 -0.61 2.44
C -1.87 -1.05 2.46
H 2.35 -1.68 -1.60
C -0.51 -0.52 -0.31
H 3.57 1.10 -1.87
C -3.48 0.67 2.89
H -1.96 -3.21 2.55
H 2.02 3.02 -1.65
C 2.52 0.99 -2.17
C 1.55 -1.76 0.39
H 1.79 0.94 -0.16
H 2.51 0.35 -3.06
C 0.45 2.22 -2.89
C -1.50 -2.40 2.00
C 1.93 2.35 -2.52
H -0.51 -3.80 0.87